Conformers of CC(=O)NCC(=N)Br (calculated, gas phase, atoms numbered as in the SMILES, hydrogens last, ±0.004 eV)

conformer	shape	relative energy (eV)
1	C1-C2-N4-C5 -176°; C2-N4-C5-C6 -95°; N4-C5-C6-N7 4°	0.000
2	C1-C2-N4-C5 -174°; C2-N4-C5-C6 76°; N4-C5-C6-N7 -102°	0.026
3	C1-C2-N4-C5 175°; C2-N4-C5-C6 -77°; N4-C5-C6-N7 104°	0.027
4	C1-C2-N4-C5 -6°; C2-N4-C5-C6 -83°; N4-C5-C6-N7 0°	0.084

15
CC(=O)NCC(=N)Br conformer 1, 0.000 eV
C 1.7530 -0.4152 -1.6499
C 0.6261 0.3055 -0.9558
O 0.4750 1.5081 -1.0266
N -0.2284 -0.4858 -0.2355
C -1.3928 0.0673 0.4007
C -1.1553 0.4254 1.8521
N -0.0995 0.3699 2.5231
Br -2.7516 1.0458 2.6903
H 1.6243 -0.2979 -2.7237
H 1.7980 -1.4750 -1.4088
H 2.6905 0.0598 -1.3735
H -0.0943 -1.4797 -0.2398
H -1.6804 0.9762 -0.1267
H -2.2222 -0.6359 0.3472
H 0.6577 0.0315 1.9269

15
CC(=O)NCC(=N)Br conformer 2, 0.026 eV
C 1.5937 0.6652 -1.6878
C 0.2903 0.3232 -1.0170
O -0.6112 -0.2594 -1.5922
N 0.1614 0.7283 0.2811
C -1.0073 0.3291 1.0280
C -0.9159 -1.1148 1.4674
N -1.4755 -2.1246 0.9829
Br 0.3111 -1.3630 2.9235
H 2.2850 1.1909 -1.0333
H 1.3825 1.2817 -2.5581
H 2.0535 -0.2568 -2.0352
H 0.9735 1.0406 0.7814
H -1.1171 0.9756 1.8946
H -1.8751 0.4326 0.3797
H -2.0488 -1.8484 0.1850

15
CC(=O)NCC(=N)Br conformer 3, 0.027 eV
C 1.6256 -1.6412 0.7273
C 0.4380 -0.7160 0.7240
O -0.6069 -0.9828 1.2888
N 0.6179 0.4792 0.0858
C -0.5022 1.3794 -0.0466
C -1.4472 0.9316 -1.1384
N -2.5624 0.3711 -1.0409
Br -0.7291 1.2339 -2.8938
H 2.0871 -1.6052 1.7125
H 2.3708 -1.3750 -0.0189
H 1.2768 -2.6549 0.5546
H 1.4019 0.5913 -0.5311
H -1.0464 1.3834 0.8957
H -0.1350 2.3792 -0.2627
H -2.7890 0.2262 -0.0564

15
CC(=O)NCC(=N)Br conformer 4, 0.084 eV
C 1.0745 0.4591 1.4356
C 0.8504 1.2598 0.1781
O 1.6036 2.1394 -0.1873
N -0.2732 0.9560 -0.5503
C -1.1896 -0.1167 -0.2916
C -0.7378 -1.4473 -0.8650
N 0.2953 -1.7192 -1.5183
Br -1.9824 -2.8386 -0.4750
H 0.2746 0.6409 2.1530
H 1.1050 -0.6100 1.2273
H 2.0184 0.7728 1.8663
H -0.3829 1.5015 -1.3888
H -2.1627 0.1216 -0.7192
H -1.3476 -0.2467 0.7782
H 0.8543 -0.8727 -1.6430